## Reaction enthalpies from bond strengths (computed, gas phase, 298.15 K, bond dissociation enthalpies in kJ/mol, machine-learned potential, ±2 kJ/mol)

CC(C)(C)C1CCN(O)C1 + hydrogen sulfide (S) → ON1CCC(S)C1 + isobutane (CC(C)C); broken C-C in CC(C)(C)C1CCN(O)C1 348.9, S-H in hydrogen sulfide (S) 380.5; formed C-S in ON1CCC(S)C1 303.3, C-H in isobutane (CC(C)C) 404.9; ΔH 729.4 - 708.2 = 21.2 kJ/mol